Relaxed molecules: calculated positions (Å); atoms in no particular order

Positions:
H1 -3.867 0.258 1.340
C2 -2.200 -2.213 0.129
O3 -0.176 2.144 1.076
C4 1.975 0.682 -1.040
O5 -1.122 1.359 -0.824
C6 -1.106 1.502 0.371
C7 3.794 -0.072 0.179
H8 3.255 -1.003 -1.692
H9 0.564 3.025 -0.646
H10 -3.392 0.740 -0.303
C11 -3.059 0.261 0.615
C12 1.932 1.542 0.024
C13 3.046 -0.246 -0.952
C14 -2.597 -1.096 0.345
H15 -2.333 -4.048 -0.888
C16 0.939 2.619 0.290
H17 1.365 3.415 0.893
H18 -0.691 -3.512 -0.538
H19 1.250 0.714 -1.839
H20 -1.700 -4.163 0.755
C21 -1.705 -3.557 -0.147
O22 -2.032 1.061 1.225
H23 4.661 -0.627 0.494
S24 3.201 1.212 1.135

Bonds of each atom but hydrogen, with their lengths:
C2: C14 1.205, C21 1.459
O3: C6 1.332, C16 1.445
C4: C12 1.369, C13 1.420, H19 1.079
O5: C6 1.204
C6: O3 1.332, O5 1.204, O22 1.335
C7: C13 1.367, H23 1.077, S24 1.707
C11: H1 1.086, H10 1.088, C14 1.459, O22 1.438
C12: C4 1.369, C16 1.489, S24 1.719
C13: C4 1.420, C7 1.367, H8 1.079
C14: C2 1.205, C11 1.459
C16: O3 1.445, H9 1.087, C12 1.489, H17 1.086
C21: C2 1.459, H15 1.088, H18 1.088, H20 1.087
O22: C6 1.335, C11 1.438
S24: C7 1.707, C12 1.719

Double bond: O5=C6
Triple bond: C2#C14
Aromatic bonds: C4:C12, C4:C13, C7:C13, C7:S24, C12:S24

SMILES: CC#CCOC(=O)OCc1cccs1

Atoms in the order of the SMILES: C21, C2, C14, C11, O22, C6, O5, O3, C16, C12, C4, C13, C7, S24

Positions:
O1 1.970 -1.677 0.725
C2 0.137 -0.382 -0.228
H3 2.128 -0.911 1.286
H4 1.409 2.255 -0.623
H5 -0.355 2.508 -0.687
H6 -2.129 -0.048 0.898
H7 0.831 -0.134 -1.034
H8 0.447 -2.498 -0.304
H9 -1.523 0.456 -1.314
H10 -1.345 -1.291 -1.486
C11 -1.281 -0.466 -0.776
O12 -2.236 -0.733 0.229
C13 0.502 2.363 -0.034
C14 0.592 -1.688 0.411
H15 0.599 3.228 0.617
S16 0.273 0.927 1.029
H17 -0.019 -1.907 1.290

Bonds of each atom but hydrogen, with their lengths:
O1: H3 0.963, C14 1.413
C2: H7 1.092, C11 1.523, C14 1.523, S16 1.820
C11: C2 1.523, H9 1.095, H10 1.090, O12 1.412
O12: H6 0.963, C11 1.412
C13: H4 1.087, H5 1.087, H15 1.087, S16 1.801
C14: O1 1.413, C2 1.523, H8 1.090, H17 1.093
S16: C2 1.820, C13 1.801

SMILES: CSC(CO)CO

Atoms in the order of the SMILES: C13, S16, C2, C14, O1, C11, O12